Deprotonation enthalpies, computed (gas phase, 298.15 K, ±0.5 kcal/mol)

CC(=O)CC#CCN(C)C:

ion formed: atom | deprotonation enthalpy (kcal/mol)
CC(=O)[CH-]C#CCN(C)C: C | 348.6
[CH2-]C(=O)CC#CCN(C)C: C | 361.5

C#Cc1nnc(CCO)nc1[N+](=O)[O-]:

[C-]#Cc1nnc(CCO)nc1[N+](=O)[O-]: C | 347.3

O=CCCC(=O)C1CC1:

O=C[CH-]CC(=O)C1CC1: C | 353.7
O=CC[CH-]C(=O)C1CC1: C | 355.7
O=CCCC(=O)[C-]1CC1: C | 373.8

CC(C)(C)C1CCN(C#N)C(=O)C1:

CC(C)(C)C1[CH-]C(=O)N(C#N)CC1: C | 354.0

O=C1OC(Br)CC1Br:

O=C1OC(Br)C[C-]1Br: C | 346.6